# Geometry, calculated (isolated molecules, Å, at the energy minimum)

32
C13H14F3NO
C 3.61 -0.66 -1.65
H -0.93 -1.00 -1.90
H -2.62 0.51 -0.85
H 0.29 -1.01 0.91
H 4.48 -0.04 -1.73
H 0.46 -2.88 -1.42
H -1.08 -0.35 2.87
C -0.63 -0.44 0.78
C -0.89 0.33 2.05
C 1.19 -0.88 -1.66
F -1.90 3.04 3.32
C 3.74 -2.03 -1.47
F -3.81 2.07 3.10
H 0.27 1.23 -0.21
C 2.60 -2.83 -1.39
C 1.34 -2.25 -1.48
C -0.17 -0.24 -1.71
C 2.34 -0.09 -1.75
H -0.00 0.92 2.31
F -2.21 1.10 4.16
C -0.52 0.49 -0.41
N -2.05 1.22 1.92
H -1.82 2.00 -1.31
C -2.35 1.88 0.72
C -1.85 1.22 -0.55
H 4.72 -2.48 -1.40
C -2.50 1.87 3.11
O -3.01 2.89 0.69
H -0.21 0.48 -2.53
H -1.44 -1.16 0.61
H 2.24 0.98 -1.89
H 2.70 -3.90 -1.25

Structure: O=C1C[C@H](Cc2ccccc2)CCN1C(F)(F)F

25
C8H14O3
C -0.12 -0.75 1.67
C -0.33 0.83 -0.93
H -0.98 0.37 -1.67
H -0.56 -3.01 0.14
H -0.09 2.56 0.27
H 2.32 -2.23 -0.27
H -1.38 -1.62 -0.57
O -2.65 2.26 -1.80
H 0.52 -0.07 2.23
H 2.06 1.60 -0.30
H -2.90 4.26 -0.75
C -0.41 -2.08 -0.42
H 1.38 -0.30 -1.40
C 0.53 -1.17 0.36
C -1.89 2.70 -0.98
C 1.83 -1.92 0.66
H -0.31 -1.63 2.29
C 0.88 0.07 -0.49
O 1.78 0.87 0.25
H 1.61 -2.82 1.23
C -0.67 2.04 -0.48
H -1.08 -0.25 1.50
H 0.01 -2.34 -1.39
O -2.08 3.90 -0.38
H 2.52 -1.30 1.22

Structure: CC(C)(C)[C@H](O)/C=C/C(=O)O